**Conformers (calculated, isolated molecules, atoms numbered as in the SMILES, hydrogens last, ±0.4 kJ/mol)**

O=C(O[C@H]1OCC[C@@H]1/N=C/c1ncon1)c1cccnc1:

conformer	shape	ΔE (kJ/mol)
1	O1-C2-O3-C4 4°; C2-O3-C4-O5 163°; C7-C8-N9-C10 137°; N9-C10-C11-N12 0°; O1-C2-C16-C17 3°	0.0
2	O1-C2-O3-C4 5°; C2-O3-C4-O5 163°; C7-C8-N9-C10 136°; N9-C10-C11-N12 0°; O1-C2-C16-C17 -175°	0.8
3	O1-C2-O3-C4 3°; C2-O3-C4-O5 169°; C7-C8-N9-C10 131°; N9-C10-C11-N12 -1°; O1-C2-C16-C17 1°	1.3
4	O1-C2-O3-C4 5°; C2-O3-C4-O5 163°; C7-C8-N9-C10 137°; N9-C10-C11-N12 -174°; O1-C2-C16-C17 2°	4.7

O=C(O[C@H]1OCC[C@@H]1/N=C\c1ncon1)c1cccnc1:

conformer	shape	ΔE (kJ/mol)
1	O1-C2-O3-C4 4°; C2-O3-C4-O5 162°; C7-C8-N9-C10 95°; N9-C10-C11-N12 167°; O1-C2-C16-C17 1°	0.0
2	O1-C2-O3-C4 1°; C2-O3-C4-O5 110°; C7-C8-N9-C10 172°; N9-C10-C11-N12 -2°; O1-C2-C16-C17 0°	0.1
3	O1-C2-O3-C4 -1°; C2-O3-C4-O5 106°; C7-C8-N9-C10 169°; N9-C10-C11-N12 -176°; O1-C2-C16-C17 -178°	2.5
4	O1-C2-O3-C4 6°; C2-O3-C4-O5 -64°; C7-C8-N9-C10 149°; N9-C10-C11-N12 2°; O1-C2-C16-C17 174°	3.8

O=C(O[C@H]1OCCC[C@H]1CO)[C@]12CCCCC[C@@H]1CCCC2:

conformer	shape	ΔE (kJ/mol)
1	O1-C2-O3-C4 10°; C2-O3-C4-O5 135°; C8-C9-C10-O11 -177°; C9-C10-O11-H33 -80°; O1-C2-C12-C13 -66°; hydrogen bond O11-H···O1 1.98 Å	0.0
2	O1-C2-O3-C4 6°; C2-O3-C4-O5 150°; C8-C9-C10-O11 -62°; C9-C10-O11-H33 -68°; O1-C2-C12-C13 -40°; O3 on C4 equatorial; C10 on C9 axial; C2 on C12 axial; C13 on C12 equatorial; C17 on C18 equatorial	10.9
3	O1-C2-O3-C4 0°; C2-O3-C4-O5 85°; C8-C9-C10-O11 -179°; C9-C10-O11-H33 70°; O1-C2-C12-C13 118°	11.5
4	O1-C2-O3-C4 8°; C2-O3-C4-O5 87°; C8-C9-C10-O11 -140°; C9-C10-O11-H33 -173°; O1-C2-C12-C13 -21°; O3 on C4 equatorial; C10 on C9 axial; C2 on C12 axial; C13 on C12 equatorial; C17 on C18 equatorial	11.7
5	O1-C2-O3-C4 3°; C2-O3-C4-O5 145°; C8-C9-C10-O11 63°; C9-C10-O11-H33 47°; O1-C2-C12-C13 -25°; hydrogen bond O11-H···O5 2.10 Å	18.1

O=C(O[C@H]1OCCC[C@@H]1CO)[C@@]12CCCCC[C@H]1CCCC2:

conformer	shape	ΔE (kJ/mol)
1	O1-C2-O3-C4 6°; C2-O3-C4-O5 83°; C8-C9-C10-O11 169°; C9-C10-O11-H33 167°; O1-C2-C12-C13 -111°; O3 on C4 axial; C10 on C9 axial; C2 on C12 axial; C13 on C12 equatorial; C17 on C18 equatorial	0.0
2	O1-C2-O3-C4 0°; C2-O3-C4-O5 154°; C8-C9-C10-O11 59°; C9-C10-O11-H33 67°; O1-C2-C12-C13 -115°; O3 on C4 axial; C10 on C9 axial; C2 on C12 axial; C13 on C12 equatorial; C17 on C18 equatorial	0.1
3	O1-C2-O3-C4 1°; C2-O3-C4-O5 157°; C8-C9-C10-O11 166°; C9-C10-O11-H33 21°; O1-C2-C12-C13 15°; hydrogen bond O11-H···O1 1.96 Å	0.3
4	O1-C2-O3-C4 1°; C2-O3-C4-O5 148°; C8-C9-C10-O11 57°; C9-C10-O11-H33 176°; O1-C2-C12-C13 -116°; O3 on C4 axial; C10 on C9 axial; C2 on C12 axial; C13 on C12 equatorial; C17 on C18 equatorial	0.6
5	O1-C2-O3-C4 7°; C2-O3-C4-O5 84°; C8-C9-C10-O11 60°; C9-C10-O11-H33 -70°; O1-C2-C12-C13 -110°; O3 on C4 equatorial; C10 on C9 equatorial; C2 on C12 axial; C13 on C12 equatorial; C17 on C18 equatorial	2.8

O=C(O[C@H]1OCCc2cnc3ccccc3c21)[C@H]1CN1:

conformer	shape	ΔE (kJ/mol)
1	O1-C2-O3-C4 7°; C2-O3-C4-O5 95°; O1-C2-C18-C19 -47°	0.0
2	O1-C2-O3-C4 6°; C2-O3-C4-O5 96°; O1-C2-C18-C19 -47°	0.0
3	O1-C2-O3-C4 0°; C2-O3-C4-O5 98°; O1-C2-C18-C19 130°	4.8
4	O1-C2-O3-C4 9°; C2-O3-C4-O5 96°; O1-C2-C18-C19 145°	11.5
5	O1-C2-O3-C4 10°; C2-O3-C4-O5 -87°; O1-C2-C18-C19 -50°	12.5

O=C(O[C@H]1OCCc2cnc3ccccc3c21)[C@@H]1CN1:

conformer	shape	ΔE (kJ/mol)
1	O1-C2-O3-C4 6°; C2-O3-C4-O5 97°; O1-C2-C18-C19 44°	0.0
2	O1-C2-O3-C4 9°; C2-O3-C4-O5 95°; O1-C2-C18-C19 -136°	5.2
3	O1-C2-O3-C4 6°; C2-O3-C4-O5 96°; O1-C2-C18-C19 -138°	5.2
4	O1-C2-O3-C4 5°; C2-O3-C4-O5 96°; O1-C2-C18-C19 47°	16.1